Conformers (calculated, gas phase, atoms numbered as in the SMILES, hydrogens last, from a machine-learned potential, ±0.4 kJ/mol):

C#C[C@H]1O[C@@H]1OC(F)(F)F

| conformer | shape | energy above the lowest (kJ/mol) |
| --- | --- | --- |
| 1 | O4-C5-O6-C7 93°; C5-O6-C7-F8 62° | 0.00 |
| 2 | O4-C5-O6-C7 -165°; C5-O6-C7-F8 -59° | 3.71 |

O=[N+]([O-])c1ccc([N+](=O)[O-])c(CO)c1Cl

| conformer | shape | energy above the lowest (kJ/mol) |
| --- | --- | --- |
| 1 | O1-N2-C4-C5 -123°; C6-C7-N8-O9 -140°; C7-C11-C12-O13 -90°; C11-C12-O13-H20 72°; hydrogen bond O13-H···O9 2.16 Å | 0.00 |
| 2 | O1-N2-C4-C5 -126°; C6-C7-N8-O9 142°; C7-C11-C12-O13 -45°; C11-C12-O13-H20 95°; hydrogen bond O13-H···O9 2.13 Å | 5.88 |

C[C@H]1CCC[C@H]1NC(=O)N[C@H]1NC[C@H]2NCCC[C@H]2O1

| conformer | shape | energy above the lowest (kJ/mol) |
| --- | --- | --- |
| 1 | C5-C6-N7-C8 -74°; C6-N7-C8-O9 -9°; N7-C8-N10-C11 28°; C8-N10-C11-N12 170°; hydrogen bond N7-H···O20 1.94 Å | 0.00 |
| 2 | C5-C6-N7-C8 -75°; C6-N7-C8-O9 10°; N7-C8-N10-C11 -24°; C8-N10-C11-N12 -54°; hydrogen bond N7-H···O20 2.07 Å | 14.22 |
| 3 | C5-C6-N7-C8 -161°; C6-N7-C8-O9 -9°; N7-C8-N10-C11 171°; C8-N10-C11-N12 92° | 19.61 |
| 4 | C5-C6-N7-C8 -83°; C6-N7-C8-O9 6°; N7-C8-N10-C11 -32°; C8-N10-C11-N12 75°; hydrogen bond N7-H···N12 2.11 Å | 20.03 |
| 5 | C5-C6-N7-C8 -166°; C6-N7-C8-O9 10°; N7-C8-N10-C11 161°; C8-N10-C11-N12 139° | 21.85 |

C[C@H]1CCC[C@H]1NC(=O)N[C@H]1NC[C@H]2NCCC[C@@H]2O1

| conformer | shape | energy above the lowest (kJ/mol) |
| --- | --- | --- |
| 1 | C5-C6-N7-C8 -171°; C6-N7-C8-O9 11°; N7-C8-N10-C11 -30°; C8-N10-C11-N12 -56°; hydrogen bond N7-H···O20 2.03 Å | 0.00 |
| 2 | C5-C6-N7-C8 -78°; C6-N7-C8-O9 10°; N7-C8-N10-C11 -163°; C8-N10-C11-N12 -63°; hydrogen bond N12-H···O9 2.10 Å | 4.37 |
| 3 | C5-C6-N7-C8 -80°; C6-N7-C8-O9 10°; N7-C8-N10-C11 -32°; C8-N10-C11-N12 -56°; hydrogen bond N7-H···O20 2.05 Å | 4.49 |
| 4 | C5-C6-N7-C8 -74°; C6-N7-C8-O9 -10°; N7-C8-N10-C11 169°; C8-N10-C11-N12 103° | 10.27 |
| 5 | C5-C6-N7-C8 -80°; C6-N7-C8-O9 -10°; N7-C8-N10-C11 169°; C8-N10-C11-N12 101° | 11.13 |

C[C@H]1CCC[C@H]1NC(=O)N[C@@H]1NC[C@@H]2NCCC[C@@H]2O1

| conformer | shape | energy above the lowest (kJ/mol) |
| --- | --- | --- |
| 1 | C5-C6-N7-C8 -170°; C6-N7-C8-O9 9°; N7-C8-N10-C11 6°; C8-N10-C11-N12 -179°; N10 on C11 equatorial; N15 on C14 axial; C18 on C19 equatorial; C13 on C14 equatorial; O20 on C19 axial; hydrogen bond N7-H···O20 2.18 Å | 0.00 |
| 2 | C5-C6-N7-C8 -169°; C6-N7-C8-O9 10°; N7-C8-N10-C11 -163°; C8-N10-C11-N12 -159°; N10 on C11 equatorial; N15 on C14 axial; C18 on C19 equatorial; C13 on C14 equatorial; O20 on C19 axial | 3.03 |
| 3 | C5-C6-N7-C8 176°; C6-N7-C8-O9 -155°; N7-C8-N10-C11 -153°; C8-N10-C11-N12 -161°; N10 on C11 equatorial; N15 on C14 axial; C18 on C19 equatorial; C13 on C14 equatorial; O20 on C19 axial | 5.56 |
| 4 | C5-C6-N7-C8 -94°; C6-N7-C8-O9 -8°; N7-C8-N10-C11 -160°; C8-N10-C11-N12 -156°; N10 on C11 equatorial; N15 on C14 axial; C18 on C19 equatorial; C13 on C14 equatorial; O20 on C19 axial | 7.00 |
| 5 | C5-C6-N7-C8 -80°; C6-N7-C8-O9 -9°; N7-C8-N10-C11 -159°; C8-N10-C11-N12 -157°; N10 on C11 equatorial; N15 on C14 axial; C18 on C19 equatorial; C13 on C14 equatorial; O20 on C19 axial | 7.99 |

C(=N/[C@]12CCCC[C@H]1CC2)/C1CC1

| conformer | shape | energy above the lowest (kJ/mol) |
| --- | --- | --- |
| 1 | C1-N2-C3-C4 -81°; N2-C1-C11-C12 -145° | 0.00 |
| 2 | C1-N2-C3-C4 -74°; N2-C1-C11-C12 -146° | 1.76 |
| 3 | C1-N2-C3-C4 72°; N2-C1-C11-C12 -147° | 3.08 |
| 4 | C1-N2-C3-C4 -176°; N2-C1-C11-C12 -149° | 6.42 |
| 5 | C1-N2-C3-C4 -74°; N2-C1-C11-C12 -146° | 9.22 |